## Electron affinities of radicals, computed (isolated molecules, 298.15 K, from a machine-learned potential, ±0.02 eV)

{"radical": "[O]c1ccc(C2CO2)o1", "anion": "[O-]c1ccc(C2CO2)o1", "electron_affinity_ev": 1.946}
{"radical": "[N-]=[N+]=Cc1ccc([S])o1", "anion": "[N-]=[N+]=Cc1ccc([S-])o1", "electron_affinity_ev": 2.110}
{"radical": "[S]c1ccco1", "anion": "[S-]c1ccco1", "electron_affinity_ev": 2.163}
{"radical": "[S]c1ccc(C2CO2)o1", "anion": "[S-]c1ccc(C2CO2)o1", "electron_affinity_ev": 2.271}
{"radical": "[O]B(O)c1ccco1", "anion": "[O-]B(O)c1ccco1", "electron_affinity_ev": 3.350}